Enthalpies of isomers, computed (gas phase, 298.15 K)

C7H8O4 (±0.9 kJ/mol):

| isomer | enthalpy above the lowest of these (kJ/mol) |
| --- | --- |
| CC(=O)/C(O)=C/C(=O)CC=O | 0.0 |
| CC(=O)/C(O)=C\C(=O)CC=O | 33.7 |

C13H22S2 (±1 kJ/mol):

| isomer | enthalpy above the lowest of these (kJ/mol) |
| --- | --- |
| C1CC[C@@H]2CSCC[C@@]23CSCC[C@@H]3C1 | 0.0 |
| C1CC[C@@H]2CSCC[C@]23CSCC[C@@H]3C1 | 3.7 |
| C1CC[C@@H]2CSCC[C@]23CSCC[C@H]3C1 | 6.4 |
| C1CC[C@@H]2CSCC[C@@]23CSCC[C@H]3C1 | 19.8 |

C5H9NO3 (±0.8 kJ/mol):

| isomer | enthalpy above the lowest of these (kJ/mol) |
| --- | --- |
| CO/C=N/COC(C)=O | 0.0 |
| CO/C=N\COC(C)=O | 19.1 |

C12H12N2O2S (±3 kJ/mol):

| isomer | enthalpy above the lowest of these (kJ/mol) |
| --- | --- |
| Nc1ccc(N[C@@H](C(=O)O)c2cccs2)cc1 | 0.0 |
| COc1ccc(NC(=O)Nc2cccs2)cc1 | 36.6 |
| Cc1ccc(-c2nccc(S(C)(=O)=O)n2)cc1 | 52.5 |
| CS(=O)(=O)c1nccc(Cc2ccccc2)n1 | 83.1 |
| CS(=O)(=O)c1ncc(Cc2ccccc2)cn1 | 97.5 |